# Conformers of COc1ccc([C@@H](O)/C=C\C(=O)S)cc1, calculated (gas phase, atoms numbered as in the SMILES, hydrogens last, ±0.1 kcal/mol)

{"conformer": "1", "shape": "C1-O2-C3-C4 180°; C5-C6-C7-O8 -41°; C6-C7-O8-H22 -54°; C6-C7-C9-C10 96°; C9-C10-C11-O12 -11°", "delta_e_kcal_per_mol": 0.00}
{"conformer": "2", "shape": "C1-O2-C3-C4 1°; C5-C6-C7-O8 138°; C6-C7-O8-H22 -54°; C6-C7-C9-C10 93°; C9-C10-C11-O12 -8°", "delta_e_kcal_per_mol": 0.00}
{"conformer": "3", "shape": "C1-O2-C3-C4 0°; C5-C6-C7-O8 -16°; C6-C7-O8-H22 -167°; C6-C7-C9-C10 164°; C9-C10-C11-O12 19°; hydrogen bond O8-H···O12 2.03 Å", "delta_e_kcal_per_mol": 0.06}
{"conformer": "4", "shape": "C1-O2-C3-C4 -179°; C5-C6-C7-O8 141°; C6-C7-O8-H22 -55°; C6-C7-C9-C10 95°; C9-C10-C11-O12 -10°", "delta_e_kcal_per_mol": 0.14}
{"conformer": "5", "shape": "C1-O2-C3-C4 0°; C5-C6-C7-O8 -28°; C6-C7-O8-H22 -174°; C6-C7-C9-C10 104°; C9-C10-C11-O12 -10°", "delta_e_kcal_per_mol": 0.85}